# Computed conformers (isolated molecules, atoms numbered as in the SMILES, hydrogens last, machine-learned potential, ±0.4 kJ/mol)

## CC(C)C/C=C\C(=O)CS

conformer  shape                                                                                       ΔE (kJ/mol)
1          C1-C2-C4-C5 65°; C2-C4-C5-C6 -108°; C5-C6-C7-O8 15°; C6-C7-C9-S10 -74°; C7-C9-S10-H24 -59°  0.0
2          C1-C2-C4-C5 -62°; C2-C4-C5-C6 -87°; C5-C6-C7-O8 14°; C6-C7-C9-S10 -75°; C7-C9-S10-H24 -59°  0.1
3          C1-C2-C4-C5 62°; C2-C4-C5-C6 84°; C5-C6-C7-O8 -10°; C6-C7-C9-S10 74°; C7-C9-S10-H24 59°     0.2
4          C1-C2-C4-C5 170°; C2-C4-C5-C6 108°; C5-C6-C7-O8 -5°; C6-C7-C9-S10 -69°; C7-C9-S10-H24 -60°  1.0
5          C1-C2-C4-C5 60°; C2-C4-C5-C6 104°; C5-C6-C7-O8 -11°; C6-C7-C9-S10 74°; C7-C9-S10-H24 59°    2.7

## CC(C)C/C=C/C(=O)CS(C)(=O)=O

conformer  shape                                                                                      ΔE (kJ/mol)
1          C1-C2-C4-C5 -61°; C2-C4-C5-C6 121°; C5-C6-C7-O8 172°; C6-C7-C9-S10 91°; C7-C9-S10-C11 64°  0.0
2          C1-C2-C4-C5 -64°; C2-C4-C5-C6 125°; C5-C6-C7-O8 -7°; C6-C7-C9-S10 86°; C7-C9-S10-C11 64°   5.7

## CC(C)C/C=C\C(=O)CS(C)(=O)=O

conformer  shape                                                                                      ΔE (kJ/mol)
1          C1-C2-C4-C5 -175°; C2-C4-C5-C6 91°; C5-C6-C7-O8 -20°; C6-C7-C9-S10 88°; C7-C9-S10-C11 64°  0.0
2          C1-C2-C4-C5 57°; C2-C4-C5-C6 99°; C5-C6-C7-O8 7°; C6-C7-C9-S10 88°; C7-C9-S10-C11 66°      1.9
3          C1-C2-C4-C5 -62°; C2-C4-C5-C6 -81°; C5-C6-C7-O8 -2°; C6-C7-C9-S10 84°; C7-C9-S10-C11 64°   2.1
4          C1-C2-C4-C5 59°; C2-C4-C5-C6 106°; C5-C6-C7-O8 -14°; C6-C7-C9-S10 86°; C7-C9-S10-C11 63°   2.3
5          C1-C2-C4-C5 67°; C2-C4-C5-C6 -102°; C5-C6-C7-O8 -8°; C6-C7-C9-S10 85°; C7-C9-S10-C11 62°   4.6